**Computed reaction enthalpies from bond strengths (isolated molecules, 298.15 K, bond dissociation enthalpies in kcal/mol, machine-learned potential, ±0.5 kcal/mol)**

CC(C)c1ccncc1F + hydrogen peroxide, OO -> CC(O)c1ccncc1F + methanol, CO
Broken: C-C in CC(C)c1ccncc1F 76.8, O-O in hydrogen peroxide, OO 50.1
Formed: C-O in CC(O)c1ccncc1F 83.4, C-O in methanol, CO 91.8
ΔH = 126.9 - 175.2 = -48.3 kcal/mol